Conformers, computed (gas phase, atoms numbered as in the SMILES, hydrogens last, machine-learned potential, ±0.004 eV)

**Br/C=C\CCc1ccccc1**

conformer: shape | ΔE (eV)
1: C2-C3-C4-C5 -104°; C3-C4-C5-C6 68°; C4-C5-C6-C7 84° | 0.000
2: C2-C3-C4-C5 -107°; C3-C4-C5-C6 -61°; C4-C5-C6-C7 -76° | 0.001
3: C2-C3-C4-C5 -121°; C3-C4-C5-C6 -63°; C4-C5-C6-C7 103° | 0.005
4: C2-C3-C4-C5 -107°; C3-C4-C5-C6 -178°; C4-C5-C6-C7 -86° | 0.006
5: C2-C3-C4-C5 0°; C3-C4-C5-C6 -180°; C4-C5-C6-C7 -89° | 0.174

**BrC/C=C/c1ccncc1**

1: Br1-C2-C3-C4 -114°; C3-C4-C5-C6 172° | 0.000
2: Br1-C2-C3-C4 -1°; C3-C4-C5-C6 170° | 0.057

**C#C/C=C/CC(=O)OC**

1: C3-C4-C5-C6 -131°; C4-C5-C6-O7 -16°; C5-C6-O8-C9 178° | 0.000
2: C3-C4-C5-C6 -118°; C4-C5-C6-O7 123°; C5-C6-O8-C9 179° | 0.008
3: C3-C4-C5-C6 113°; C4-C5-C6-O7 -58°; C5-C6-O8-C9 180° | 0.049

**C#C/C=C\CC(C)=O**

1: C3-C4-C5-C6 105°; C4-C5-C6-C7 -85° | 0.000
2: C3-C4-C5-C6 -139°; C4-C5-C6-C7 169° | 0.009
3: C3-C4-C5-C6 124°; C4-C5-C6-C7 -126° | 0.030
4: C3-C4-C5-C6 113°; C4-C5-C6-C7 41° | 0.066